# Calculated reaction thermochemistry (gas phase, 298.15 K, ±0.7 kcal/mol)

{"reaction": "CC(=O)OC1CCCC(C2CC2)O1 + O ⇌ CC(=O)O + OC1CCCC(C2CC2)O1", "type": "hydrolysis of the C(=O)-O bond", "delta_h_kcal_per_mol": 0.9, "gibbs_energy_of_reaction_kcal_per_mol": -0.4}
{"reaction": "CC(=O)OC1CCCC(C2CC2)O1 + C ⇌ CC + O=COC1CCCC(C2CC2)O1", "type": "exchange of groups with methane", "delta_h_kcal_per_mol": 10.7, "gibbs_energy_of_reaction_kcal_per_mol": 10.5}
{"reaction": "CC(=O)OC1CCCC(C2CC2)O1 + [H][H] ⇌ CC(=O)OC1CCCC(C(C)C)O1", "type": "opening of the three-membered ring with hydrogen", "delta_h_kcal_per_mol": -37.3, "gibbs_energy_of_reaction_kcal_per_mol": -29.2}
{"reaction": "CC(=O)OC1CCCC(C2CC2)O1 + ClCl ⇌ CC(=O)OC1(Cl)CCCC(C2CC2)O1 + Cl", "type": "chlorination of a saturated carbon", "delta_h_kcal_per_mol": -29.6, "gibbs_energy_of_reaction_kcal_per_mol": -28.4}
{"reaction": "CC(=O)OC1CCCC(CN)O1 + O ⇌ CC(=O)O + NCC1CCCC(O)O1", "type": "hydrolysis of the C(=O)-O bond", "delta_h_kcal_per_mol": 0.8, "gibbs_energy_of_reaction_kcal_per_mol": -0.4}
{"reaction": "CC(=O)OC1CCCC(CN)O1 + C ⇌ CC + NCC1CCCC(OC=O)O1", "type": "exchange of groups with methane", "delta_h_kcal_per_mol": 10.1, "gibbs_energy_of_reaction_kcal_per_mol": 10.0}
{"reaction": "CC(=O)OC1CCCC(CN)O1 + ClCl ⇌ CC(=O)OC1CCCC(C(N)Cl)O1 + Cl", "type": "chlorination of a saturated carbon", "delta_h_kcal_per_mol": -35.2, "gibbs_energy_of_reaction_kcal_per_mol": -34.1}
{"reaction": "CC(=O)OC1CCCC(CN)O1 + ClCl ⇌ NCC1CCCC(OC(=O)CCl)O1 + Cl", "type": "chlorination of a saturated carbon", "delta_h_kcal_per_mol": -23.0, "gibbs_energy_of_reaction_kcal_per_mol": -21.7}
{"reaction": "CC(=O)OC1CCCC(CO)O1 + O ⇌ CC(=O)O + OCC1CCCC(O)O1", "type": "hydrolysis of the C(=O)-O bond", "delta_h_kcal_per_mol": 0.7, "gibbs_energy_of_reaction_kcal_per_mol": -0.5}
{"reaction": "CC(=O)OC1CCCC(CO)O1 + ClCl ⇌ O=C(CCl)OC1CCCC(CO)O1 + Cl", "type": "chlorination of a saturated carbon", "delta_h_kcal_per_mol": -22.7, "gibbs_energy_of_reaction_kcal_per_mol": -21.8}
{"reaction": "CC(=O)OC1CCCC(CO)O1 ⇌ CC(=O)OC1CCCC(C=O)O1 + [H][H]", "type": "loss of hydrogen from the alcohol", "delta_h_kcal_per_mol": 20.4, "gibbs_energy_of_reaction_kcal_per_mol": 11.3}
{"reaction": "CC(=O)OC1CCCC(CO)O1 ⇌ C=C1CCCC(OC(C)=O)O1 + O", "type": "loss of water", "delta_h_kcal_per_mol": 9.4, "gibbs_energy_of_reaction_kcal_per_mol": -2.0}